Geometry and vibrations of O=[N+]([O-])[C@H]1O[C@H]1c1ccc(C(F)(F)F)cc1, C9H6F3NO3, computed (isolated molecules, Å, at the energy minimum)

Harmonic vibrations (cm^-1): 2, 38, 40, 67, 113, 130, 202, 213, 278, 298, 340, 400, 409, 451, 462, 505, 530, 585, 607, 631, 645, 685, 737, 746, 792, 822, 850, 864, 891, 929, 979, 995, 1000, 1038, 1091, 1119, 1129, 1140, 1180, 1203, 1211, 1222, 1272, 1335, 1342, 1360, 1361, 1403, 1434, 1469, 1563, 1629, 1632, 1672, 3142, 3183, 3203, 3209, 3216, 3230
Zero-point energy: 3.981 eV
Entropy at 298.15 K (vibrations below 60 cm^-1 counted as 60): 486.3 J/(mol K)
Rotational constants (GHz): 1.253, 0.252, 0.245

22
C9H6F3NO3
H 2.636 -0.747 0.327
H -2.117 0.150 -2.192
C -1.224 -0.701 0.246
C -0.564 -1.373 1.262
O -0.495 1.365 -2.821
C 1.557 -0.731 0.301
N -0.546 2.964 -0.973
H -1.122 -1.885 2.032
F 0.994 -1.884 3.574
H -2.113 2.679 -2.360
O -1.278 3.619 -0.246
C 1.522 -2.150 2.373
C 0.893 -0.050 -0.713
F 1.407 -3.474 2.188
O 0.667 2.928 -0.941
C -1.268 2.131 -1.968
F 2.825 -1.874 2.437
C 0.829 -1.384 1.285
C -1.246 0.671 -1.811
H -2.305 -0.694 0.220
C -0.497 -0.031 -0.739
H 1.446 0.471 -1.479